Computed conformers (isolated molecules, atoms numbered as in the SMILES, hydrogens last, ±0.4 kJ/mol)

C=C[C@H](CCO)C[C@H](C=C)C(C)C

conformer,shape,energy above the lowest (kJ/mol)
1,C1-C2-C3-C4 -113°; C2-C3-C4-C5 66°; C3-C4-C5-O6 61°; C4-C5-O6-H22 62°; C2-C3-C7-C8 -62°,0.00
2,C1-C2-C3-C4 -121°; C2-C3-C4-C5 52°; C3-C4-C5-O6 56°; C4-C5-O6-H22 -75°; C2-C3-C7-C8 -66°,1.91
3,C1-C2-C3-C4 -122°; C2-C3-C4-C5 62°; C3-C4-C5-O6 178°; C4-C5-O6-H22 178°; C2-C3-C7-C8 -67°,4.46
4,C1-C2-C3-C4 -121°; C2-C3-C4-C5 52°; C3-C4-C5-O6 56°; C4-C5-O6-H22 -78°; C2-C3-C7-C8 -68°,7.47
5,C1-C2-C3-C4 -114°; C2-C3-C4-C5 172°; C3-C4-C5-O6 79°; C4-C5-O6-H22 176°; C2-C3-C7-C8 -61°,8.08

C=C[C@H](CCO)C[C@@H](C=C)C(C)C

conformer,shape,energy above the lowest (kJ/mol)
1,C1-C2-C3-C4 -122°; C2-C3-C4-C5 59°; C3-C4-C5-O6 179°; C4-C5-O6-H22 -60°; C2-C3-C7-C8 -176°,0.00
2,C1-C2-C3-C4 127°; C2-C3-C4-C5 -71°; C3-C4-C5-O6 175°; C4-C5-O6-H22 -178°; C2-C3-C7-C8 -178°,0.28
3,C1-C2-C3-C4 -113°; C2-C3-C4-C5 67°; C3-C4-C5-O6 61°; C4-C5-O6-H22 66°; C2-C3-C7-C8 -65°,0.93
4,C1-C2-C3-C4 14°; C2-C3-C4-C5 71°; C3-C4-C5-O6 178°; C4-C5-O6-H22 178°; C2-C3-C7-C8 -167°,4.03
5,C1-C2-C3-C4 -6°; C2-C3-C4-C5 -71°; C3-C4-C5-O6 -84°; C4-C5-O6-H22 176°; C2-C3-C7-C8 -169°,5.54

C=C[C@H](CCO)C[C@H](C=C)[C@H]1CO1

conformer,shape,energy above the lowest (kJ/mol)
1,C1-C2-C3-C4 -118°; C2-C3-C4-C5 63°; C3-C4-C5-O6 -76°; C4-C5-O6-H22 63°; C2-C3-C7-C8 -63°,0.00
2,C1-C2-C3-C4 -121°; C2-C3-C4-C5 60°; C3-C4-C5-O6 178°; C4-C5-O6-H22 -62°; C2-C3-C7-C8 -176°,6.87
3,C1-C2-C3-C4 -114°; C2-C3-C4-C5 178°; C3-C4-C5-O6 -56°; C4-C5-O6-H22 -179°; C2-C3-C7-C8 -55°,9.27
4,C1-C2-C3-C4 125°; C2-C3-C4-C5 -71°; C3-C4-C5-O6 172°; C4-C5-O6-H22 56°; C2-C3-C7-C8 -178°,12.61
5,C1-C2-C3-C4 -119°; C2-C3-C4-C5 170°; C3-C4-C5-O6 -178°; C4-C5-O6-H22 58°; C2-C3-C7-C8 -64°,14.21

C=C[C@H](CCO)C[C@H](C=C)[C@@H]1CO1

conformer,shape,energy above the lowest (kJ/mol)
1,C1-C2-C3-C4 -122°; C2-C3-C4-C5 52°; C3-C4-C5-O6 56°; C4-C5-O6-H22 -76°; C2-C3-C7-C8 -67°,0.00
2,C1-C2-C3-C4 -114°; C2-C3-C4-C5 -178°; C3-C4-C5-O6 -52°; C4-C5-O6-H22 -61°; C2-C3-C7-C8 -58°,1.59
3,C1-C2-C3-C4 -115°; C2-C3-C4-C5 64°; C3-C4-C5-O6 61°; C4-C5-O6-H22 -178°; C2-C3-C7-C8 -59°,1.60
4,C1-C2-C3-C4 -116°; C2-C3-C4-C5 69°; C3-C4-C5-O6 66°; C4-C5-O6-H22 -174°; C2-C3-C7-C8 -178°,1.92
5,C1-C2-C3-C4 -121°; C2-C3-C4-C5 57°; C3-C4-C5-O6 58°; C4-C5-O6-H22 -80°; C2-C3-C7-C8 -171°,2.36

C=C[C@H](CCO)C[C@@H](C=C)[C@H]1CO1

conformer,shape,energy above the lowest (kJ/mol)
1,C1-C2-C3-C4 -113°; C2-C3-C4-C5 62°; C3-C4-C5-O6 176°; C4-C5-O6-H22 175°; C2-C3-C7-C8 -63°,0.00
2,C1-C2-C3-C4 111°; C2-C3-C4-C5 164°; C3-C4-C5-O6 -58°; C4-C5-O6-H22 -66°; C2-C3-C7-C8 -68°,4.75
3,C1-C2-C3-C4 -103°; C2-C3-C4-C5 -43°; C3-C4-C5-O6 -61°; C4-C5-O6-H22 -176°; C2-C3-C7-C8 -63°,4.96
4,C1-C2-C3-C4 115°; C2-C3-C4-C5 59°; C3-C4-C5-O6 172°; C4-C5-O6-H22 65°; C2-C3-C7-C8 -172°,6.25
5,C1-C2-C3-C4 12°; C2-C3-C4-C5 74°; C3-C4-C5-O6 58°; C4-C5-O6-H22 39°; C2-C3-C7-C8 -169°; hydrogen bond O6-H···O13 2.13 Å,7.95

C=C[C@H](CCO)C[C@@H](C=C)[C@@H]1CO1

conformer,shape,energy above the lowest (kJ/mol)
1,C1-C2-C3-C4 -122°; C2-C3-C4-C5 66°; C3-C4-C5-O6 61°; C4-C5-O6-H22 64°; C2-C3-C7-C8 -66°,0.00
2,C1-C2-C3-C4 -125°; C2-C3-C4-C5 168°; C3-C4-C5-O6 -177°; C4-C5-O6-H22 -179°; C2-C3-C7-C8 -67°,3.54
3,C1-C2-C3-C4 24°; C2-C3-C4-C5 67°; C3-C4-C5-O6 65°; C4-C5-O6-H22 -171°; C2-C3-C7-C8 -56°,4.48
4,C1-C2-C3-C4 -124°; C2-C3-C4-C5 168°; C3-C4-C5-O6 -174°; C4-C5-O6-H22 -60°; C2-C3-C7-C8 -66°,4.52
5,C1-C2-C3-C4 -117°; C2-C3-C4-C5 64°; C3-C4-C5-O6 180°; C4-C5-O6-H22 -61°; C2-C3-C7-C8 -57°,5.91